## Computed conformers (gas phase, atoms numbered as in the SMILES, hydrogens last, from a machine-learned potential, ±0.004 eV)

### CC(=O)OOCOc1ccccc1

| conformer | shape | relative energy (eV) |
| --- | --- | --- |
| 1 | C1-C2-O4-O5 -178°; C2-O4-O5-C6 108°; O4-O5-C6-O7 -68°; O5-C6-O7-C8 -78°; C6-O7-C8-C9 26° | 0.000 |
| 2 | C1-C2-O4-O5 177°; C2-O4-O5-C6 -108°; O4-O5-C6-O7 68°; O5-C6-O7-C8 80°; C6-O7-C8-C9 151° | 0.000 |
| 3 | C1-C2-O4-O5 176°; C2-O4-O5-C6 89°; O4-O5-C6-O7 66°; O5-C6-O7-C8 73°; C6-O7-C8-C9 -11° | 0.032 |
| 4 | C1-C2-O4-O5 -2°; C2-O4-O5-C6 -121°; O4-O5-C6-O7 75°; O5-C6-O7-C8 75°; C6-O7-C8-C9 -10° | 0.041 |
| 5 | C1-C2-O4-O5 175°; C2-O4-O5-C6 93°; O4-O5-C6-O7 172°; O5-C6-O7-C8 82°; C6-O7-C8-C9 165° | 0.099 |

### FC(F)(F)[C@@H]1CC[C@@H](c2ccncc2)C1

| conformer | shape | relative energy (eV) |
| --- | --- | --- |
| 1 | F1-C2-C5-C6 -176°; C7-C8-C9-C10 63° | 0.000 |
| 2 | F1-C2-C5-C6 -177°; C7-C8-C9-C10 -6° | 0.022 |
| 3 | F1-C2-C5-C6 176°; C7-C8-C9-C10 101° | 0.025 |
| 4 | F1-C2-C5-C6 60°; C7-C8-C9-C10 -166° | 0.040 |
| 5 | F1-C2-C5-C6 179°; C7-C8-C9-C10 52° | 0.060 |

### FC(F)(F)[C@@H]1CC[C@H](c2ccncc2)C1

| conformer | shape | relative energy (eV) |
| --- | --- | --- |
| 1 | F1-C2-C5-C6 -64°; C7-C8-C9-C10 116° | 0.000 |
| 2 | F1-C2-C5-C6 55°; C7-C8-C9-C10 -123° | 0.035 |
| 3 | F1-C2-C5-C6 60°; C7-C8-C9-C10 122° | 0.040 |
| 4 | F1-C2-C5-C6 58°; C7-C8-C9-C10 -52° | 0.049 |